# Computed effects of one substituent (gas phase, 298.15 K, machine-learned potential, ±0.02 eV)

## Bond dissociation enthalpy

{"substituent": "isopropyl", "molecule": "CC(C)CCCCCBr", "product": "CC(C)CCCC[CH]Br + [H]", "bond_dissociation_enthalpy_ev": 4.279}
{"substituent": "vinyl", "molecule": "C=CCCCCCBr", "product": "C=CCCCC[CH]Br + [H]", "bond_dissociation_enthalpy_ev": 4.275}
{"substituent": "acetyl", "molecule": "CC(=O)CCCCCBr", "product": "CC(=O)CCCC[CH]Br + [H]", "bond_dissociation_enthalpy_ev": 4.284}
{"substituent": "carboxy", "molecule": "O=C(O)CCCCCBr", "product": "O=C(O)CCCC[CH]Br + [H]", "bond_dissociation_enthalpy_ev": 4.294}
{"substituent": "hydroxymethyl", "molecule": "OCCCCCCBr", "product": "OCCCCC[CH]Br + [H]", "bond_dissociation_enthalpy_ev": 4.274}
{"substituent": "cyclopropyl", "molecule": "BrCCCCCC1CC1", "product": "Br[CH]CCCCC1CC1 + [H]", "bond_dissociation_enthalpy_ev": 4.273}
{"substituent": "hydroxy", "molecule": "OCCCCCBr", "product": "OCCCC[CH]Br + [H]", "bond_dissociation_enthalpy_ev": 4.284}
{"substituent": "fluoro", "molecule": "FCCCCCBr", "product": "FCCCC[CH]Br + [H]", "bond_dissociation_enthalpy_ev": 4.270}
{"substituent": "trifluoromethyl", "molecule": "FC(F)(F)CCCCCBr", "product": "FC(F)(F)CCCC[CH]Br + [H]", "bond_dissociation_enthalpy_ev": 4.275}
{"substituent": "aminomethyl", "molecule": "NCCCCCCBr", "product": "NCCCCC[CH]Br + [H]", "bond_dissociation_enthalpy_ev": 4.281}
{"substituent": "carbamoyl", "molecule": "NC(=O)CCCCCBr", "product": "NC(=O)CCCC[CH]Br + [H]", "bond_dissociation_enthalpy_ev": 4.285}
{"substituent": "methylthio", "molecule": "CSCCCCCBr", "product": "CSCCCC[CH]Br + [H]", "bond_dissociation_enthalpy_ev": 4.281}
{"substituent": "tert-butyl", "molecule": "CC(C)(C)CCCCCBr", "product": "CC(C)(C)CCCC[CH]Br + [H]", "bond_dissociation_enthalpy_ev": 4.286}
{"substituent": "nitro", "molecule": "O=[N+]([O-])CCCCCBr", "product": "O=[N+]([O-])CCCC[CH]Br + [H]", "bond_dissociation_enthalpy_ev": 4.289}
{"substituent": "chloro", "molecule": "ClCCCCCBr", "product": "ClCCCC[CH]Br + [H]", "bond_dissociation_enthalpy_ev": 4.262}
{"substituent": "ethynyl", "molecule": "C#CCCCCCBr", "product": "C#CCCCC[CH]Br + [H]", "bond_dissociation_enthalpy_ev": 4.277}
{"substituent": "methoxy", "molecule": "COCCCCCBr", "product": "COCCCC[CH]Br + [H]", "bond_dissociation_enthalpy_ev": 4.283}
{"substituent": "phenyl", "molecule": "BrCCCCCc1ccccc1", "product": "Br[CH]CCCCc1ccccc1 + [H]", "bond_dissociation_enthalpy_ev": 4.282}
{"substituent": "cyano", "molecule": "N#CCCCCCBr", "product": "N#CCCCC[CH]Br + [H]", "bond_dissociation_enthalpy_ev": 4.289}
{"substituent": "acetoxy", "molecule": "CC(=O)OCCCCCBr", "product": "CC(=O)OCCCC[CH]Br + [H]", "bond_dissociation_enthalpy_ev": 4.300}

## Deprotonation enthalpy

{"substituent": "formyl", "molecule": "NC(N)C(=O)NCC=O", "product": "NC(N)C(=O)N[CH-]C=O", "deprotonation_enthalpy_ev": 15.217}
{"substituent": "nitro", "molecule": "NC(N)C(=O)NC[N+](=O)[O-]", "product": "NC(N)C(=O)N[CH-][N+](=O)[O-]", "deprotonation_enthalpy_ev": 15.008}
{"substituent": "methylsulfonyl", "molecule": "CS(=O)(=O)CNC(=O)C(N)N", "product": "CS(=O)(=O)[CH-]NC(=O)C(N)N", "deprotonation_enthalpy_ev": 15.694}
{"substituent": "carboxy", "molecule": "NC(N)C(=O)NCC(=O)O", "product": "NC(N)C(=O)N[CH-]C(=O)O", "deprotonation_enthalpy_ev": 15.479}
{"substituent": "methoxycarbonyl", "molecule": "COC(=O)CNC(=O)C(N)N", "product": "COC(=O)[CH-]NC(=O)C(N)N", "deprotonation_enthalpy_ev": 15.625}
{"substituent": "carbamoyl", "molecule": "NC(=O)CNC(=O)C(N)N", "product": "NC(=O)[CH-]NC(=O)C(N)N", "deprotonation_enthalpy_ev": 15.731}
{"substituent": "acetyl", "molecule": "CC(=O)CNC(=O)C(N)N", "product": "CC(=O)[CH-]NC(=O)C(N)N", "deprotonation_enthalpy_ev": 15.329}
{"substituent": "cyano", "molecule": "N#CCNC(=O)C(N)N", "product": "N#C[CH-]NC(=O)C(N)N", "deprotonation_enthalpy_ev": 15.750}

## Exchange of chlorine for hydroxyl with O

{"substituent": "formyl", "molecule": "O=CC(O)Cl", "product": "O=CC(O)O + Cl", "reaction_enthalpy_ev": 0.041}
{"substituent": "dihydroxyboryl", "molecule": "OB(O)C(O)Cl", "product": "OB(O)C(O)O + Cl", "reaction_enthalpy_ev": 0.136}
{"substituent": "ethyl", "molecule": "CCC(O)Cl", "product": "CCC(O)O + Cl", "reaction_enthalpy_ev": 0.010}
{"substituent": "4-chlorophenyl", "molecule": "OC(Cl)c1ccc(Cl)cc1", "product": "OC(O)c1ccc(Cl)cc1 + Cl", "reaction_enthalpy_ev": -0.041}
{"substituent": "methoxycarbonyl", "molecule": "COC(=O)C(O)Cl", "product": "COC(=O)C(O)O + Cl", "reaction_enthalpy_ev": 0.017}
{"substituent": "4-methoxyphenyl", "molecule": "COc1ccc(C(O)Cl)cc1", "product": "COc1ccc(C(O)O)cc1 + Cl", "reaction_enthalpy_ev": -0.027}
{"substituent": "acetamido", "molecule": "CC(=O)NC(O)Cl", "product": "CC(=O)NC(O)O + Cl", "reaction_enthalpy_ev": -0.090}
{"substituent": "isopropyl", "molecule": "CC(C)C(O)Cl", "product": "CC(C)C(O)O + Cl", "reaction_enthalpy_ev": 0.018}
{"substituent": "fluoro", "molecule": "OC(F)Cl", "product": "OC(O)F + Cl", "reaction_enthalpy_ev": -0.207}
{"substituent": "trifluoromethoxy", "molecule": "OC(Cl)OC(F)(F)F", "product": "OC(O)OC(F)(F)F + Cl", "reaction_enthalpy_ev": -0.259}
{"substituent": "dimethylphosphino", "molecule": "CP(C)C(O)Cl", "product": "CP(C)C(O)O + Cl", "reaction_enthalpy_ev": 0.058}
{"substituent": "2-oxopropyl", "molecule": "CC(=O)CC(O)Cl", "product": "CC(=O)CC(O)O + Cl", "reaction_enthalpy_ev": -0.012}
{"substituent": "bromo", "molecule": "OC(Cl)Br", "product": "OC(O)Br + Cl", "reaction_enthalpy_ev": -0.141}
{"substituent": "nitro", "molecule": "O=[N+]([O-])C(O)Cl", "product": "O=[N+]([O-])C(O)O + Cl", "reaction_enthalpy_ev": -0.169}
{"substituent": "silyl", "molecule": "OC([SiH3])Cl", "product": "OC(O)[SiH3] + Cl", "reaction_enthalpy_ev": 0.118}
{"substituent": "amino", "molecule": "NC(O)Cl", "product": "NC(O)O + Cl", "reaction_enthalpy_ev": -0.058}
{"substituent": "trimethylsilyl", "molecule": "C[Si](C)(C)C(O)Cl", "product": "C[Si](C)(C)C(O)O + Cl", "reaction_enthalpy_ev": 0.177}
{"substituent": "isopropenyl", "molecule": "C=C(C)C(O)Cl", "product": "C=C(C)C(O)O + Cl", "reaction_enthalpy_ev": 0.018}
{"substituent": "cyano", "molecule": "N#CC(O)Cl", "product": "N#CC(O)O + Cl", "reaction_enthalpy_ev": -0.095}
{"substituent": "4-nitrophenyl", "molecule": "O=[N+]([O-])c1ccc(C(O)Cl)cc1", "product": "O=[N+]([O-])c1ccc(C(O)O)cc1 + Cl", "reaction_enthalpy_ev": -0.051}